**Proton affinities (calculated, gas phase, 298.15 K, from a machine-learned potential, ±0.5 kcal/mol)**

CC(C)(C)CC(O)CP(=O)(O)O:

ion formed	atom	proton affinity (kcal/mol)
CC(C)(C)CC(O)CP(O)(O)=[OH+]	O	216.5

CC(C)CC(O)CBr:

ion formed	atom	proton affinity (kcal/mol)
CC(C)CC([OH2+])CBr	O	192.4

CC(C)CC(O)CC(C)C:

ion formed	atom	proton affinity (kcal/mol)
CC(C)CC([OH2+])CC(C)C	O	196.8